## Calculated bonds broken and formed (isolated molecules, 298.15 K, bond dissociation enthalpies in kJ/mol, machine-learned potential, ±2 kJ/mol)

NC(=O)c1nnsn1 + water, O → hydroxylamine, NO + O=Cc1nnsn1
Broken: N-C in NC(=O)c1nnsn1 435.2, O-H in water, O 496.4
Formed: N-O in hydroxylamine, NO 265.9, C-H in O=Cc1nnsn1 388.1
ΔH = 931.6 - 654.0 = 277.6 kJ/mol

CN(C)N1CCN(C(F)(F)F)CC1 + hydrogen chloride, Cl → FC(F)(F)N1CCN(Cl)CC1 + dimethylamine, CNC
Broken: N-N in CN(C)N1CCN(C(F)(F)F)CC1 245.5, Cl-H in hydrogen chloride, Cl 431.1
Formed: N-Cl in FC(F)(F)N1CCN(Cl)CC1 247.9, N-H in dimethylamine, CNC 392.6
ΔH = 676.6 - 640.5 = 36.1 kJ/mol

N=CCc1ccc([N+](=O)[O-])cc1 + chloromethane, CCl → methane, C + N=CCc1ccc([N+](=O)[O-])c(Cl)c1
Broken: H-C in N=CCc1ccc([N+](=O)[O-])cc1 483.1, C-Cl in chloromethane, CCl 349.7
Formed: H-C in methane, C 438.0, C-Cl in N=CCc1ccc([N+](=O)[O-])c(Cl)c1 386.7
ΔH = 832.8 - 824.7 = 8.1 kJ/mol